**Conformers, calculated (gas phase, atoms numbered as in the SMILES, hydrogens last, from a machine-learned potential, ±0.4 kJ/mol)**

C=CC(C=C)OC/C=C/CC

conformer: shape | energy above the lowest (kJ/mol)
1: C1-C2-C3-C4 -117°; C2-C3-C4-C5 -119°; C2-C3-O6-C7 -70°; C3-O6-C7-C8 -69°; O6-C7-C8-C9 121° | 0.00
2: C1-C2-C3-C4 -118°; C2-C3-C4-C5 -122°; C2-C3-O6-C7 -79°; C3-O6-C7-C8 -80°; O6-C7-C8-C9 -7° | 1.78
3: C1-C2-C3-C4 123°; C2-C3-C4-C5 118°; C2-C3-O6-C7 -159°; C3-O6-C7-C8 81°; O6-C7-C8-C9 7° | 2.57
4: C1-C2-C3-C4 -115°; C2-C3-C4-C5 -119°; C2-C3-O6-C7 -70°; C3-O6-C7-C8 -173°; O6-C7-C8-C9 -125° | 2.62
5: C1-C2-C3-C4 19°; C2-C3-C4-C5 -118°; C2-C3-O6-C7 165°; C3-O6-C7-C8 180°; O6-C7-C8-C9 -2° | 4.98

C=CC(C=C)OC/C=C/CC#N

1: C1-C2-C3-C4 -122°; C2-C3-C4-C5 -116°; C2-C3-O6-C7 165°; C3-O6-C7-C8 176°; O6-C7-C8-C9 -3° | 0.00
2: C1-C2-C3-C4 113°; C2-C3-C4-C5 -120°; C2-C3-O6-C7 171°; C3-O6-C7-C8 -178°; O6-C7-C8-C9 1° | 1.95
3: C1-C2-C3-C4 -119°; C2-C3-C4-C5 -114°; C2-C3-O6-C7 174°; C3-O6-C7-C8 -65°; O6-C7-C8-C9 122° | 2.13
4: C1-C2-C3-C4 115°; C2-C3-C4-C5 120°; C2-C3-O6-C7 69°; C3-O6-C7-C8 70°; O6-C7-C8-C9 -123° | 2.19
5: C1-C2-C3-C4 -121°; C2-C3-C4-C5 -118°; C2-C3-O6-C7 159°; C3-O6-C7-C8 -82°; O6-C7-C8-C9 -5° | 2.88

C=CC(C=C)OC/C=C/CC(=O)O

1: C1-C2-C3-C4 -120°; C2-C3-C4-C5 -118°; C2-C3-O6-C7 172°; C3-O6-C7-C8 -65°; O6-C7-C8-C9 121° | 0.00
2: C1-C2-C3-C4 -115°; C2-C3-C4-C5 -119°; C2-C3-O6-C7 -69°; C3-O6-C7-C8 -173°; O6-C7-C8-C9 -127° | 2.23
3: C1-C2-C3-C4 -123°; C2-C3-C4-C5 -117°; C2-C3-O6-C7 164°; C3-O6-C7-C8 175°; O6-C7-C8-C9 -3° | 2.42
4: C1-C2-C3-C4 118°; C2-C3-C4-C5 -20°; C2-C3-O6-C7 72°; C3-O6-C7-C8 -176°; O6-C7-C8-C9 -121° | 3.72
5: C1-C2-C3-C4 118°; C2-C3-C4-C5 -20°; C2-C3-O6-C7 72°; C3-O6-C7-C8 -177°; O6-C7-C8-C9 -125° | 4.17

C=CC(C=C)OC/C=C/N

1: C1-C2-C3-C4 -114°; C2-C3-C4-C5 -119°; C2-C3-O6-C7 -69°; C3-O6-C7-C8 -67°; O6-C7-C8-C9 116° | 0.00
2: C1-C2-C3-C4 116°; C2-C3-C4-C5 -19°; C2-C3-O6-C7 70°; C3-O6-C7-C8 68°; O6-C7-C8-C9 -119° | 2.10
3: C1-C2-C3-C4 -118°; C2-C3-C4-C5 112°; C2-C3-O6-C7 -68°; C3-O6-C7-C8 -68°; O6-C7-C8-C9 119° | 2.99
4: C1-C2-C3-C4 -115°; C2-C3-C4-C5 -119°; C2-C3-O6-C7 -70°; C3-O6-C7-C8 -174°; O6-C7-C8-C9 -112° | 4.07
5: C1-C2-C3-C4 -109°; C2-C3-C4-C5 -108°; C2-C3-O6-C7 -158°; C3-O6-C7-C8 72°; O6-C7-C8-C9 -115° | 4.31

C=CC(C=C)OC/C=C\OC

1: C1-C2-C3-C4 17°; C2-C3-C4-C5 -126°; C2-C3-O6-C7 159°; C3-O6-C7-C8 -74°; O6-C7-C8-C9 113° | 0.00
2: C1-C2-C3-C4 -120°; C2-C3-C4-C5 -115°; C2-C3-O6-C7 168°; C3-O6-C7-C8 -176°; O6-C7-C8-C9 -133° | 2.28
3: C1-C2-C3-C4 115°; C2-C3-C4-C5 119°; C2-C3-O6-C7 71°; C3-O6-C7-C8 176°; O6-C7-C8-C9 138° | 2.37
4: C1-C2-C3-C4 114°; C2-C3-C4-C5 -128°; C2-C3-O6-C7 -84°; C3-O6-C7-C8 -74°; O6-C7-C8-C9 115° | 3.42
5: C1-C2-C3-C4 117°; C2-C3-C4-C5 -21°; C2-C3-O6-C7 70°; C3-O6-C7-C8 178°; O6-C7-C8-C9 -128° | 4.18

C=CC(C=C)OC/C=C\c1ccncc1

1: C1-C2-C3-C4 -121°; C2-C3-C4-C5 -121°; C2-C3-O6-C7 165°; C3-O6-C7-C8 -77°; O6-C7-C8-C9 117° | 0.00
2: C1-C2-C3-C4 -116°; C2-C3-C4-C5 -120°; C2-C3-O6-C7 -73°; C3-O6-C7-C8 180°; O6-C7-C8-C9 93° | 1.27
3: C1-C2-C3-C4 -120°; C2-C3-C4-C5 -117°; C2-C3-O6-C7 170°; C3-O6-C7-C8 -172°; O6-C7-C8-C9 -96° | 1.95
4: C1-C2-C3-C4 -117°; C2-C3-C4-C5 -120°; C2-C3-O6-C7 -70°; C3-O6-C7-C8 -178°; O6-C7-C8-C9 -150° | 3.55
5: C1-C2-C3-C4 18°; C2-C3-C4-C5 -119°; C2-C3-O6-C7 166°; C3-O6-C7-C8 -69°; O6-C7-C8-C9 -22° | 8.20